**Electron affinities of radicals (computed, gas phase, 298.15 K, ±0.02 eV)**

| radical | anion | electron affinity (eV) |
| --- | --- | --- |
| [NH]CCc1cncs1 | [NH-]CCc1cncs1 | 1.366 |
| [NH]CCc1nnns1 | [NH-]CCc1nnns1 | 2.140 |
| [NH]CN1CCNC1F | [NH-]CN1CCNC1F | 1.199 |
| [NH]CNC1(F)CCNC1 | [NH-]CNC1(F)CCNC1 | 1.273 |
| NCNC1(F)CC[N]C1 | NCNC1(F)CC[N-]C1 | 0.923 |
| [NH]CNc1ccccn1 | [NH-]CNc1ccccn1 | 1.407 |
| NC[N]c1ccccn1 | NC[N-]c1ccccn1 | 2.123 |
| NC[N]c1ccnnn1 | NC[N-]c1ccnnn1 | 3.025 |
| NC[N]c1nc(F)no1 | NC[N-]c1nc(F)no1 | 3.211 |
| N[CH]S(=O)(=O)C1(F)CN1 | N[CH-]S(=O)(=O)C1(F)CN1 | 1.910 |
| NCS(=O)(=O)C1(F)C[N]1 | NCS(=O)(=O)C1(F)C[N-]1 | 2.865 |